Bond lengths and angles of NN[C@@H]1CCCSC1 (computed, gas phase, atoms numbered as in the SMILES, hydrogens last)

| bond | length (Å) |
| --- | --- |
| N1-N2 | 1.424 |
| N2-C3 | 1.459 |
| C3-C4 | 1.522 |
| C4-C5 | 1.525 |
| C5-C6 | 1.521 |
| C6-S7 | 1.806 |
| S7-C8 | 1.803 |
| C8-C3 | 1.522 |

| angle | value (degrees) |
| --- | --- |
| N1-N2-C3 | 114.5 |
| N2-C3-C4 | 108.5 |
| N2-C3-C8 | 109.3 |
| C4-C3-C8 | 111.2 |
| C3-C4-C5 | 113.3 |
| C4-C5-C6 | 112.3 |
| C5-C6-S7 | 112.2 |
| C6-S7-C8 | 97.5 |
| S7-C8-C3 | 112.4 |